# Calculated enthalpies of homolysis (gas phase, 298.15 K, some bonds left out, machine-learned potential, ±2 kJ/mol)

## C=CCC1CCC=C1NC(C)=O

bond: radicals formed, enthalpy of homolysis (kJ/mol)
C-C: [CH]=C + [CH2]C1CCC=C1NC(C)=O, 417.9
C-C: [CH2]C=C + CC(=O)NC1=CCC[CH]1, 255.2
C-N: C=CCC1[C]=CCC1 + CC([NH])=O, 474.3
C-N: C=CCC1CCC=C1[NH] + C[C]=O, 330.7
C-C: C=CCC1CCC=C1N[C]=O + [CH3], 368.8
C-H: [CH]=CCC1CCC=C1NC(C)=O + [H], 461.5
C-H: C=[C]CC1CCC=C1NC(C)=O + [H], 446.8
C-H: C=C[CH]C1CCC=C1NC(C)=O + [H], 350.0
C-H: C=CC[C]1CCC=C1NC(C)=O + [H], 350.7
C-H: C=CCC1[CH]CC=C1NC(C)=O + [H], 408.8
C-H: C=CCC1C[CH]C=C1NC(C)=O + [H], 349.9
C-H: C=CCC1CC[C]=C1NC(C)=O + [H], 479.2
N-H: C=CCC1CCC=C1[N]C(C)=O + [H], 383.5
C-H: [CH2]C(=O)NC1=CCCC1CC=C + [H], 403.8

## CC#CC1C=CCC1

C-C: [CH3] + [C]#CC1C=CCC1, 523.6
C-C: [C]#CC + [CH]1C=CCC1, 451.4
C-H: [CH2]C#CC1C=CCC1 + [H], 379.5
C-H: CC#C[C]1C=CCC1 + [H], 315.7
C-H: CC#CC1[C]=CCC1 + [H], 480.9
C-H: CC#CC1C=[C]CC1 + [H], 475.6
C-H: CC#CC1C=C[CH]C1 + [H], 355.7
C-H: CC#CC1[CH]CC=C1 + [H], 410.9

## CC#CC1CCC=C1C1CC1

C-C: [CH3] + [C]#CC1CCC=C1C1CC1, 523.4
C-C: [C]#CC + [CH]1CCC=C1C1CC1, 456.3
C-C: CC#CC1[C]=CCC1 + [CH]1CC1, 486.1
C-H: [CH2]C#CC1CCC=C1C1CC1 + [H], 379.0
C-H: CC#C[C]1CCC=C1C1CC1 + [H], 317.3
C-H: CC#CC1[CH]CC=C1C1CC1 + [H], 411.2
C-H: CC#CC1C[CH]C=C1C1CC1 + [H], 354.4
C-H: CC#CC1CC[C]=C1C1CC1 + [H], 475.6
C-H: CC#CC1CCC=C1[C]1CC1 + [H], 401.8
C-H: CC#CC1CCC=C1C1[CH]C1 + [H], 456.8

## CC(=O)C1=CCCC1c1ccccc1

C-C: [CH3] + O=[C]C1=CCCC1c1ccccc1, 355.4
C-C: C[C]=O + [C]1=CCCC1c1ccccc1, 421.1
C-C: CC(=O)C1=CCC[CH]1 + [c]1ccccc1, 373.0
C-H: [CH2]C(=O)C1=CCCC1c1ccccc1 + [H], 404.2
C-H: CC(=O)C1=[C]CCC1c1ccccc1 + [H], 472.8
C-H: CC(=O)C1=C[CH]CC1c1ccccc1 + [H], 337.3
C-H: CC(=O)C1=CC[CH]C1c1ccccc1 + [H], 406.0
C-H: CC(=O)C1=CCC[C]1c1ccccc1 + [H], 340.9
C-H: CC(=O)C1=CCCC1c1[c]cccc1 + [H], 466.3
C-H: CC(=O)C1=CCCC1c1c[c]ccc1 + [H], 470.1
C-H: CC(=O)C1=CCCC1c1cc[c]cc1 + [H], 472.2

## CC(=O)C1CCC=C1S

C-C: [CH3] + O=[C]C1CCC=C1S, 355.8
C-C: C[C]=O + SC1=CCC[CH]1, 289.9
C-S: CC(=O)C1[C]=CCC1 + [SH], 381.6
C-H: [CH2]C(=O)C1CCC=C1S + [H], 402.6
C-H: CC(=O)[C]1CCC=C1S + [H], 322.9
C-H: CC(=O)C1[CH]CC=C1S + [H], 405.6
C-H: CC(=O)C1CC[C]=C1S + [H], 481.5
S-H: CC(=O)C1CCC=C1[S] + [H], 327.0

## CC(=O)CC1=CCCC1

C-C: [CH3] + O=[C]CC1=CCCC1, 352.3
C-C: C[C]=O + [CH2]C1=CCCC1, 288.4
C-C: [CH2]C(C)=O + [C]1=CCCC1, 416.0
C-H: [CH2]C(=O)CC1=CCCC1 + [H], 402.0
C-H: CC(=O)[CH]C1=CCCC1 + [H], 336.8
C-H: CC(=O)CC1=[C]CCC1 + [H], 476.6
C-H: CC(=O)CC1=C[CH]CC1 + [H], 351.6
C-H: CC(=O)CC1=CC[CH]C1 + [H], 405.0
C-H: CC(=O)CC1=CCC[CH]1 + [H], 356.4

## CC(=O)CC1C=CCC1

C-C: [CH3] + O=[C]CC1C=CCC1, 352.9
C-C: C[C]=O + [CH2]C1C=CCC1, 351.9
C-C: [CH2]C(C)=O + [CH]1C=CCC1, 286.8
C-H: [CH2]C(=O)CC1C=CCC1 + [H], 403.4
C-H: CC(=O)[CH]C1C=CCC1 + [H], 385.1
C-H: CC(=O)C[C]1C=CCC1 + [H], 346.3
C-H: CC(=O)CC1[C]=CCC1 + [H], 475.7
C-H: CC(=O)CC1C=[C]CC1 + [H], 475.7
C-H: CC(=O)CC1C=C[CH]C1 + [H], 352.5
C-H: CC(=O)CC1[CH]CC=C1 + [H], 405.9

## CC(=O)CC1CCC=C1Cc1ccccc1

C-C: [CH3] + O=[C]CC1CCC=C1Cc1ccccc1, 359.6
C-C: C[C]=O + [CH2]C1CCC=C1Cc1ccccc1, 358.3
C-C: [CH2]C(C)=O + [CH]1CCC=C1Cc1ccccc1, 302.4
C-C: CC(=O)CC1[C]=CCC1 + [CH2]c1ccccc1, 399.4
C-C: [CH2]C1=CCCC1CC(C)=O + [c]1ccccc1, 379.4
C-H: [CH2]C(=O)CC1CCC=C1Cc1ccccc1 + [H], 409.9
C-H: CC(=O)[CH]C1CCC=C1Cc1ccccc1 + [H], 381.4
C-H: CC(=O)C[C]1CCC=C1Cc1ccccc1 + [H], 349.6
C-H: CC(=O)CC1[CH]CC=C1Cc1ccccc1 + [H], 414.0
C-H: CC(=O)CC1C[CH]C=C1Cc1ccccc1 + [H], 360.3
C-H: CC(=O)CC1CC[C]=C1Cc1ccccc1 + [H], 475.4
C-H: CC(=O)CC1CCC=C1[CH]c1ccccc1 + [H], 348.6
C-H: CC(=O)CC1CCC=C1Cc1[c]cccc1 + [H], 472.0
C-H: CC(=O)CC1CCC=C1Cc1c[c]ccc1 + [H], 469.7
C-H: CC(=O)CC1CCC=C1Cc1cc[c]cc1 + [H], 472.1